A molecule relaxed and distorted: calculated positions (Å); atoms in the order of the SMILES, hydrogens last

COBCS:

0.500 eV higher:
C1: at (-0.701, 1.528, -1.170)
O2: at (-0.060, 0.335, -0.820)
B3: at (0.373, 0.092, 0.395)
C4: at (0.983, -1.384, 0.720)
S5: at (-0.427, -2.232, 1.409)
H6: at (-1.707, 1.386, -1.433)
H7: at (-0.179, 2.040, -2.026)
H8: at (-0.663, 2.268, -0.322)
H9: at (0.343, 0.978, 1.284)
H10: at (1.429, -1.781, -0.080)
H11: at (1.771, -1.291, 1.562)
H12: at (-1.243, -2.105, 0.367)

Relaxed:
C1: at (-0.692, 1.575, -1.147)
O2: at (-0.034, 0.359, -0.819)
B3: at (0.419, 0.130, 0.428)
C4: at (1.017, -1.283, 0.740)
S5: at (-0.404, -2.194, 1.450)
H6: at (-1.727, 1.356, -1.404)
H7: at (-0.198, 2.014, -2.010)
H8: at (-0.665, 2.272, -0.312)
H9: at (0.308, 0.969, 1.274)
H10: at (1.414, -1.826, -0.113)
H11: at (1.757, -1.270, 1.538)
H12: at (-1.194, -2.102, 0.375)